Electron affinities of radicals (calculated, gas phase, 298.15 K, ±0.02 eV):

radical	anion	electron affinity (eV)
CS(=O)[C]1C=CC2=CC=CC12	CS(=O)[C-]1C=CC2=CC=CC21	1.721
[CH2]S(=O)C1C=CC2=CC=CC21	[CH2-]S(=O)C1C=CC2=CC=CC21	1.950